## Reaction enthalpies from bond strengths (computed, isolated molecules, 298.15 K, bond dissociation enthalpies in kcal/mol, ±0.4 kcal/mol)

Fc1ccn[nH]1 + hydrogen, [H][H] → hydrogen fluoride, F + c1cn[nH]c1
Broken: F-C in Fc1ccn[nH]1 128.0, H-H in hydrogen, [H][H] 104.1
Formed: F-H in hydrogen fluoride, F 136.3, C-H in c1cn[nH]c1 119.7
ΔH = 232.1 - 256.0 = -23.9 kcal/mol

N#Cc1cc(F)n[nH]1 + hydrogen, [H][H] → hydrogen fluoride, F + N#Cc1ccn[nH]1
Broken: F-C in N#Cc1cc(F)n[nH]1 129.1, H-H in hydrogen, [H][H] 104.1
Formed: F-H in hydrogen fluoride, F 136.3, C-H in N#Cc1ccn[nH]1 118.4
ΔH = 233.2 - 254.7 = -21.5 kcal/mol